Geometry, computed (gas phase, Å, at the energy minimum)

16
C8H4BrN3
C -0.5345 1.5199 -0.4339
N 1.9926 -1.5017 4.0676
C -0.3103 -1.1485 -1.4490
H -0.6263 2.5304 -0.0661
H 0.6204 1.2005 2.2446
H -1.2218 -0.3367 -3.2087
C -0.9649 1.1691 -1.6986
N 0.5383 0.4448 1.5887
C 0.0172 0.4839 0.3186
C 0.1360 -0.8307 -0.1634
C 0.9327 -0.8515 1.8023
Br -1.7302 2.5011 -2.7955
C -0.8622 -0.1374 -2.2109
H -0.2242 -2.1561 -1.8275
N 0.7147 -1.6479 0.7886
C 1.5225 -1.2391 3.0433

Structure: N#Cc1nc2ccc(Br)cc2[nH]1